Reaction energies, computed (gas phase, 298.15 K, from a machine-learned potential, ±0.03 eV)

reaction: heat of reaction (eV) | ΔG (eV)
COc1cc(SC)on1 + nitric acid (O[N+](=O)[O-]) = COc1noc(SC)c1[N+](=O)[O-] + water (O): -1.075 | -0.999
COc1cc(SC)on1 + chlorine (ClCl) = COc1noc(SC)c1Cl + hydrogen chloride (Cl): -1.058 | -1.042
COc1ccno1 + chlorine (ClCl) = COc1oncc1Cl + hydrogen chloride (Cl): -1.014 | -1.014
COc1ccno1 + nitric acid (O[N+](=O)[O-]) = COc1oncc1[N+](=O)[O-] + water (O): -1.061 | -1.015
CP(C)c1cc(S)no1 + chlorine (ClCl) = CP(CCl)c1cc(S)no1 + hydrogen chloride (Cl): -1.094 | -1.073
CP(C)c1cc(S)no1 + nitric acid (O[N+](=O)[O-]) = CP(C)c1onc(S)c1[N+](=O)[O-] + water (O): -1.099 | -1.007
CP(C)c1ccon1 + chlorine (ClCl) = CP(C)c1cc(Cl)on1 + hydrogen chloride (Cl): -1.127 | -1.104
CP(C)c1ccon1 + nitric acid (O[N+](=O)[O-]) = CP(C)c1nocc1[N+](=O)[O-] + water (O): -1.127 | -1.049